**Computed reaction enthalpies from bond strengths (gas phase, 298.15 K, bond dissociation enthalpies in kJ/mol, ±2 kJ/mol)**

Cc1ncccc1CO + O -> Cc1ncccc1C(O)O + [H][H]
Broken: C-H in Cc1ncccc1CO 345.8, O-H in O 496.4
Formed: C-O in Cc1ncccc1C(O)O 361.6, H-H in [H][H] 435.4
ΔH = 842.2 - 797.0 = 45.2 kJ/mol

Cc1ncccc1F + Cl -> Cc1ncccc1Cl + F
Broken: C-F in Cc1ncccc1F 525.7, Cl-H in Cl 431.1
Formed: C-Cl in Cc1ncccc1Cl 404.6, F-H in F 570.3
ΔH = 956.8 - 974.9 = -18.1 kJ/mol

ClCc1ccccn1 + C -> CCc1ccccn1 + Cl
Broken: C-Cl in ClCc1ccccn1 302.0, C-H in C 438.0
Formed: C-C in CCc1ccccn1 330.5, Cl-H in Cl 431.1
ΔH = 740.0 - 761.6 = -21.6 kJ/mol

Clc1cccnc1Br + [H][H] -> Clc1cccnc1 + Br
Broken: C-Br in Clc1cccnc1Br 320.8, H-H in [H][H] 435.4
Formed: C-H in Clc1cccnc1 454.0, Br-H in Br 364.7
ΔH = 756.2 - 818.7 = -62.5 kJ/mol